Bond lengths and angles (computed, gas phase, atoms numbered as in the SMILES, hydrogens last)

C=C[C@H](F)COC(F)(F)F

bond: length (Å)
C1=C2: 1.329
C2-C3: 1.496
C3-F4: 1.382
C3-C5: 1.508
C5-O6: 1.432
O6-C7: 1.338
C7-F8: 1.337
C7-F9: 1.318
C7-F10: 1.340
C1-H11: 1.079
C1-H12: 1.080
C2-H13: 1.083
C3-H14: 1.092
C5-H15: 1.089
C5-H16: 1.090

angle: value (degrees)
C1-C2-C3: 123.7
C2-C3-F4: 110.6
C2-C3-C5: 110.9
F4-C3-C5: 108.4
C3-C5-O6: 107.3
C5-O6-C7: 114.9
O6-C7-F8: 112.6
O6-C7-F9: 108.5
O6-C7-F10: 112.4
F8-C7-F9: 108.4
F8-C7-F10: 106.4
F9-C7-F10: 108.4

C1CC[C@H]2CNCCC[C@@H]2NC1

bond: length (Å)
C1-C2: 1.527
C2-C3: 1.529
C3-C4: 1.529
C4-C5: 1.531
C5-N6: 1.461
N6-C7: 1.460
C7-C8: 1.519
C8-C9: 1.528
C9-C10: 1.533
C10-N11: 1.467
N11-C12: 1.458
C12-C1: 1.534
C10-C4: 1.539
C1-H13: 1.092
C1-H14: 1.093
C2-H15: 1.092
C2-H16: 1.095
C3-H17: 1.094
C3-H18: 1.095
C4-H19: 1.099
C5-H20: 1.092
C5-H21: 1.098
N6-H22: 1.009
C7-H23: 1.091
C7-H24: 1.101
C8-H25: 1.092
C8-H26: 1.093
C9-H27: 1.095
C9-H28: 1.090
C10-H29: 1.094
N11-H30: 1.010
C12-H31: 1.091
C12-H32: 1.093

angle: value (degrees)
C2-C1-C12: 113.8
C1-C2-C3: 114.1
C2-C3-C4: 117.3
C3-C4-C5: 109.7
C3-C4-C10: 112.1
C5-C4-C10: 113.9
C4-C5-N6: 113.4
C5-N6-C7: 112.4
N6-C7-C8: 112.5
C7-C8-C9: 115.7
C8-C9-C10: 113.5
C9-C10-N11: 110.4
C9-C10-C4: 114.3
N11-C10-C4: 110.3

C=CC/C=C/C(=O)CC(C)C

bond: length (Å)
C1=C2: 1.331
C2-C3: 1.502
C3-C4: 1.499
C4=C5: 1.337
C5-C6: 1.480
C6=O7: 1.217
C6-C8: 1.516
C8-C9: 1.523
C9-C10: 1.524
C9-C11: 1.524
C1-H12: 1.082
C1-H13: 1.080
C2-H14: 1.084
C3-H15: 1.092
C3-H16: 1.091
C4-H17: 1.084
C5-H18: 1.084
C8-H19: 1.095
C8-H20: 1.094
C9-H21: 1.091
C10-H22: 1.092
C10-H23: 1.090
C10-H24: 1.090
C11-H25: 1.088
C11-H26: 1.093
C11-H27: 1.090

angle: value (degrees)
C1-C2-C3: 124.3
C2-C3-C4: 111.1
C3-C4-C5: 124.1
C4-C5-C6: 125.0
C5-C6-O7: 119.2
C5-C6-C8: 119.1
O7-C6-C8: 121.7
C6-C8-C9: 114.1
C8-C9-C10: 109.9
C8-C9-C11: 111.1
C10-C9-C11: 110.6